Calculated deprotonation enthalpies (gas phase, 298.15 K, ±0.02 eV):

**O=C1NC(O)C1B(O)O**

ion formed: atom, deprotonation enthalpy (eV)
O=C1NC(O)C1B([O-])O: O, 14.647
O=C1[N-]C(O)C1B(O)O: N, 14.917
O=C1NC(O)[C-]1B(O)O: C, 15.107

**CC(=O)OC(=CF)C1CC1**

[CH2-]C(=O)OC(=CF)C1CC1: C, 15.794